Effects of one substituent, computed (gas phase, 298.15 K, from a machine-learned potential, ±0.6 kcal/mol)

Bond dissociation enthalpy

substituent: molecule | product | bond dissociation enthalpy (kcal/mol)
vinyl: C=CCSCc1ccccc1 | [CH2]C=C + [S]Cc1ccccc1 | 62.2
ethynyl: C#CCSCc1ccccc1 | C#C[CH2] + [S]Cc1ccccc1 | 64.0
phenyl: c1ccc(CSCc2ccccc2)cc1 | [CH2]c1ccccc1 + [S]Cc1ccccc1 | 64.9
cyano: N#CCSCc1ccccc1 | [CH2]C#N + [S]Cc1ccccc1 | 67.8
dimethylamino: CN(C)CSCc1ccccc1 | [CH2]N(C)C + [S]Cc1ccccc1 | 69.2
formyl: O=CCSCc1ccccc1 | [CH2]C=O + [S]Cc1ccccc1 | 69.5
amino: NCSCc1ccccc1 | [CH2]N + [S]Cc1ccccc1 | 69.8
mercapto: SCSCc1ccccc1 | [CH2]S + [S]Cc1ccccc1 | 70.0
cyclopropyl: c1ccc(CSCC2CC2)cc1 | [S]Cc1ccccc1 + [CH2]C1CC1 | 73.0
carbamoyl: NC(=O)CSCc1ccccc1 | [CH2]C(N)=O + [S]Cc1ccccc1 | 73.7
methoxy: COCSCc1ccccc1 | [CH2]OC + [S]Cc1ccccc1 | 73.9
chloro: ClCSCc1ccccc1 | [CH2]Cl + [S]Cc1ccccc1 | 74.0
hydroxy: OCSCc1ccccc1 | [CH2]O + [S]Cc1ccccc1 | 74.3
acetoxy: CC(=O)OCSCc1ccccc1 | [CH2]OC(C)=O + [S]Cc1ccccc1 | 75.1
nitro: O=[N+]([O-])CSCc1ccccc1 | [CH2][N+](=O)[O-] + [S]Cc1ccccc1 | 75.3
bromo: BrCSCc1ccccc1 | [CH2]Br + [S]Cc1ccccc1 | 75.6
tert-butyl: CC(C)(C)CSCc1ccccc1 | [CH2]C(C)(C)C + [S]Cc1ccccc1 | 75.8
fluoro: FCSCc1ccccc1 | [CH2]F + [S]Cc1ccccc1 | 77.2
benzyl: c1ccc(CCSCc2ccccc2)cc1 | [CH2]Cc1ccccc1 + [S]Cc1ccccc1 | 77.3
methylsulfonyl: CS(=O)(=O)CSCc1ccccc1 | [CH2]S(C)(=O)=O + [S]Cc1ccccc1 | 80.2

ethynyl: C#CC(N)C(=O)NCC1CC1 | C#C[C](N)C(=O)NCC1CC1 + [H] | 71.7
methoxycarbonyl: COC(=O)C(N)C(=O)NCC1CC1 | COC(=O)[C](N)C(=O)NCC1CC1 + [H] | 71.9
phenyl: NC(C(=O)NCC1CC1)c1ccccc1 | N[C](C(=O)NCC1CC1)c1ccccc1 + [H] | 76.4
formyl: NC(C=O)C(=O)NCC1CC1 | N[C](C=O)C(=O)NCC1CC1 + [H] | 77.4
4-methoxyphenyl: COc1ccc(C(N)C(=O)NCC2CC2)cc1 | COc1ccc([C](N)C(=O)NCC2CC2)cc1 + [H] | 77.7
acetyl: CC(=O)C(N)C(=O)NCC1CC1 | CC(=O)[C](N)C(=O)NCC1CC1 + [H] | 78.4
carbamoyl: NC(=O)C(N)C(=O)NCC1CC1 | N[C](C(N)=O)C(=O)NCC1CC1 + [H] | 80.2
cyano: N#CC(N)C(=O)NCC1CC1 | N#C[C](N)C(=O)NCC1CC1 + [H] | 80.9
methylsulfonyl: CS(=O)(=O)C(N)C(=O)NCC1CC1 | CS(=O)(=O)[C](N)C(=O)NCC1CC1 + [H] | 81.3
amino: NC(N)C(=O)NCC1CC1 | N[C](N)C(=O)NCC1CC1 + [H] | 82.4
acetamido: CC(=O)NC(N)C(=O)NCC1CC1 | CC(=O)N[C](N)C(=O)NCC1CC1 + [H] | 82.6
H: NCC(=O)NCC1CC1 | N[CH]C(=O)NCC1CC1 + [H] | 83.3
aminomethyl: NCC(N)C(=O)NCC1CC1 | NC[C](N)C(=O)NCC1CC1 + [H] | 84.3
hydroxy: NC(O)C(=O)NCC1CC1 | N[C](O)C(=O)NCC1CC1 + [H] | 85.1
methyl: CC(N)C(=O)NCC1CC1 | C[C](N)C(=O)NCC1CC1 + [H] | 85.3
ethyl: CCC(N)C(=O)NCC1CC1 | CC[C](N)C(=O)NCC1CC1 + [H] | 85.7
tert-butyl: CC(C)(C)C(N)C(=O)NCC1CC1 | CC(C)(C)[C](N)C(=O)NCC1CC1 + [H] | 86.0
bromo: NC(Br)C(=O)NCC1CC1 | N[C](Br)C(=O)NCC1CC1 + [H] | 86.5
hydroxymethyl: NC(CO)C(=O)NCC1CC1 | N[C](CO)C(=O)NCC1CC1 + [H] | 87.6
trifluoromethyl: NC(C(=O)NCC1CC1)C(F)(F)F | N[C](C(=O)NCC1CC1)C(F)(F)F + [H] | 88.5

Proton affinity

substituent: molecule | product | proton affinity (kcal/mol)
cyano: CSC(O)C(=O)OCC#N | CSC(O)C(=[OH+])OCC#N | 190.3
trifluoromethyl: CSC(O)C(=O)OCC(F)(F)F | CSC(O)C(=[OH+])OCC(F)(F)F | 192.4
fluoro: CSC(O)C(=O)OCF | CSC(O)C(=[OH+])OCF | 193.6
chloro: CSC(O)C(=O)OCCl | CSC(O)C(=[OH+])OCCl | 194.7
bromo: CSC(O)C(=O)OCBr | CSC(O)C(=[OH+])OCBr | 195.6
hydroxy: CSC(O)C(=O)OCO | CSC(O)C(=[OH+])OCO | 198.9
formyl: CSC(O)C(=O)OCC=O | CSC(O)C(=[OH+])OCC=O | 199.4
H: COC(=O)C(O)SC | COC(=[OH+])C(O)SC | 199.8
methoxycarbonyl: COC(=O)COC(=O)C(O)SC | COC(=O)COC(=[OH+])C(O)SC | 201.0
amino: CSC(O)C(=O)OCN | CSC(O)C(=[OH+])OCN | 202.0
methyl: CCOC(=O)C(O)SC | CCOC(=[OH+])C(O)SC | 202.3
vinyl: C=CCOC(=O)C(O)SC | C=CCOC(=[OH+])C(O)SC | 202.4
acetoxy: CSC(O)C(=O)OCOC(C)=O | CSC(O)C(=[OH+])OCOC(C)=O | 202.5
ethyl: CCCOC(=O)C(O)SC | CCCOC(=[OH+])C(O)SC | 203.1
isopropyl: CSC(O)C(=O)OCC(C)C | CSC(O)C(=[OH+])OCC(C)C | 203.3
methoxy: COCOC(=O)C(O)SC | COCOC(=[OH+])C(O)SC | 203.4
cyclopropyl: CSC(O)C(=O)OCC1CC1 | CSC(O)C(=[OH+])OCC1CC1 | 203.6
hydroxymethyl: CSC(O)C(=O)OCCO | CSC(O)C(=[OH+])OCCO | 204.4
benzyl: CSC(O)C(=O)OCCc1ccccc1 | CSC(O)C(=[OH+])OCCc1ccccc1 | 205.1
phenyl: CSC(O)C(=O)OCc1ccccc1 | CSC(O)C(=[OH+])OCc1ccccc1 | 206.5